## Geometry, calculated (gas phase, Å, at the energy minimum)

22
C9H9N3O
O 0.0707 -1.9811 -0.2628
H 2.4212 3.4939 -1.3691
H -1.2771 0.1292 0.9327
C -0.1820 3.8795 0.5468
C 0.0270 1.6565 0.1573
C 1.1619 1.9089 -0.6325
C -1.0571 -2.4008 0.5042
C -1.1387 -3.9020 0.4039
N 0.8980 4.2392 -0.1913
H 2.0103 -1.0970 -1.5680
H -1.2565 -4.2082 -0.6331
H -1.9568 -1.9257 0.1062
N 1.8767 0.9251 -1.2536
C 1.5521 3.2544 -0.7683
H -0.2369 -4.3604 0.8029
N -0.6523 2.6711 0.7546
C 1.4601 -0.2989 -1.0846
C -0.4061 0.3199 0.3260
H -1.9940 -4.2623 0.9726
C 0.3194 -0.6585 -0.3015
H -0.7143 4.6947 1.0181
H -0.9256 -2.0776 1.5396

Structure: CCOc1cnc2cncnc2c1